Isomers (computed, gas phase, 298.15 K)

C4H10O2S2 (±1.5 kJ/mol):

| isomer | ΔH relative to the lowest isomer listed (kJ/mol) |
| --- | --- |
| C[S@](=O)CC[S@@](C)=O | 145.9 |
| COC(S)(CS)OC | 91.8 |
| CSCCS(C)(=O)=O | 40.2 |
| CS(=O)(=O)CCCS | 25.9 |
| CSC[C@@H](O)[C@@H](O)S | 24.6 |
| CSCC(O)(O)SC | 0.0 |

C16H28N2O4 (±1.3 kJ/mol):

| isomer | ΔH relative to the lowest isomer listed (kJ/mol) |
| --- | --- |
| C[C@@H]([C@@H]1CCCC[C@H]1NO)[C@@]12C[C@@H](C(=O)O)CC[C@H]1OCN2 | 53.8 |
| C[C@@H]([C@@H]1CCCC[C@H]1NO)[C@@]12C[C@H](C(=O)O)CC[C@H]1OCN2 | 49.2 |
| C[C@@H]([C@@H]1CCCC[C@@H]1NO)[C@]12C[C@H](C(=O)O)CC[C@H]1OCN2 | 16.2 |
| C[C@@H]([C@@H]1CCCC[C@@H]1NO)[C@@]12C[C@@H](C(=O)O)CC[C@@H]1OCN2 | 0.0 |

C17H17NO3 (±1.3 kJ/mol):

| isomer | ΔH relative to the lowest isomer listed (kJ/mol) |
| --- | --- |
| O=C(Cc1ccccc1/C=N\OCCO)c1ccccc1 | 8.7 |
| O=C(Cc1ccccc1/C=N/OCCO)c1ccccc1 | 0.0 |

C11H21NO (±1 kJ/mol):

| isomer | ΔH relative to the lowest isomer listed (kJ/mol) |
| --- | --- |
| CN(C)CC(=O)/C=C\CC(C)(C)C | 8.6 |
| CN(C)CC(=O)/C=C/CC(C)(C)C | 0.0 |

C15H22N2O4S2 (±4 kJ/mol):

| isomer | ΔH relative to the lowest isomer listed (kJ/mol) |
| --- | --- |
| CO[C@@]1(S(C)(=O)=O)[C@@H](/C(NN)=C(/C=O)c2ccsc2)CC[C@@H]1C | 152.7 |
| COc1ccc(N(C)[C@@H]2CSCC[C@@H]2C(C)=O)c(S(N)(=O)=O)c1 | 16.3 |
| CC(C)(C)CO[C@@]1(S)CCCO[C@H]1C(=O)Oc1cnc(S)cn1 | 0.0 |

C15H19NSSi (±1.2 kJ/mol):

| isomer | ΔH relative to the lowest isomer listed (kJ/mol) |
| --- | --- |
| C=C[C@@H](S/C=C\[Si](C)(C)C)c1ccc(C#N)cc1 | 4.6 |
| C=C[C@@H](S/C=C/[Si](C)(C)C)c1ccc(C#N)cc1 | 0.0 |